# Geometry (calculated, isolated molecules, Å, at the energy minimum)

## CC(=O)[C@@H]1CCC[C@H](NC(=O)c2ccc3ccccc3c2)SCC1, C20H23NO2S

47
CC(=O)[C@@H]1CCC[C@H](NC(=O)c2ccc3ccccc3c2)SCC1
C -5.37 2.19 -3.23
C -4.65 0.87 -3.34
O -4.92 0.07 -4.21
C -3.57 0.59 -2.30
C -2.27 1.18 -2.86
C -1.07 1.22 -1.91
C -1.37 1.82 -0.52
C -1.44 0.83 0.64
N -0.20 0.08 0.77
C 0.90 0.69 1.31
O 0.92 1.88 1.56
C 2.07 -0.21 1.58
C 2.23 -1.47 0.95
C 3.32 -2.25 1.23
C 4.31 -1.81 2.15
C 5.45 -2.59 2.46
C 6.39 -2.14 3.35
C 6.23 -0.88 3.97
C 5.14 -0.10 3.69
C 4.16 -0.54 2.77
C 3.02 0.24 2.46
S -2.84 -0.32 0.69
C -2.64 -1.32 -0.82
C -3.54 -0.90 -1.99
H -4.67 3.00 -3.02
H -5.93 2.39 -4.14
H -6.06 2.14 -2.38
H -3.84 1.13 -1.39
H -2.00 0.62 -3.76
H -2.47 2.20 -3.18
H -0.31 1.83 -2.39
H -0.62 0.24 -1.80
H -2.29 2.40 -0.54
H -0.57 2.51 -0.25
H -1.59 1.41 1.55
H -0.29 -0.91 0.92
H 1.51 -1.81 0.23
H 3.45 -3.20 0.74
H 5.56 -3.56 1.98
H 7.25 -2.75 3.57
H 6.98 -0.54 4.67
H 5.02 0.87 4.16
H 2.89 1.22 2.91
H -2.90 -2.33 -0.53
H -1.59 -1.32 -1.09
H -3.23 -1.45 -2.88
H -4.56 -1.22 -1.76

Rotational constants (GHz): 0.710, 0.077, 0.075

## CC(=O)[C@@H]1CCC[C@@](NCc2ccncc2)([C@@H](F)c2nnns2)S1, C15H18FN5OS2

42
CC(=O)[C@@H]1CCC[C@@](NCc2ccncc2)([C@@H](F)c2nnns2)S1
C -2.73 1.04 -2.41
C -2.53 0.21 -1.17
O -2.55 0.70 -0.06
C -2.29 -1.27 -1.39
C -2.65 -2.17 -0.21
C -1.72 -2.07 0.99
C -0.26 -2.36 0.65
C 0.36 -1.40 -0.37
N 0.49 -0.09 0.24
C 0.80 1.06 -0.62
C 0.91 2.29 0.25
C 2.15 2.79 0.64
C 2.20 3.91 1.46
N 1.12 4.54 1.92
C -0.07 4.05 1.54
C -0.22 2.94 0.72
C 1.74 -1.96 -0.73
F 2.31 -1.22 -1.76
C 2.70 -1.95 0.42
N 3.54 -2.95 0.60
N 4.35 -2.72 1.66
N 4.17 -1.61 2.27
S 2.92 -0.73 1.58
S -0.57 -1.49 -1.97
H -2.03 0.75 -3.19
H -2.62 2.10 -2.17
H -3.74 0.86 -2.78
H -2.86 -1.57 -2.26
H -2.66 -3.20 -0.57
H -3.67 -1.92 0.11
H -2.04 -2.79 1.74
H -1.82 -1.08 1.45
H 0.33 -2.33 1.56
H -0.19 -3.37 0.24
H -0.34 0.12 0.78
H 0.03 1.21 -1.38
H 1.74 0.88 -1.13
H 3.06 2.32 0.30
H 3.15 4.31 1.77
H -0.94 4.58 1.92
H -1.22 2.60 0.45
H 1.65 -2.98 -1.08

Rotational constants (GHz): 0.235, 0.212, 0.132